## Bonds broken and formed (calculated, isolated molecules, 298.15 K, bond dissociation enthalpies in kJ/mol, machine-learned potential, ±3 kJ/mol)

Sc1cnc(Cc2ccccc2)cn1 + O → OCc1ccccc1 + Sc1cnccn1: ΔH 72 kJ/mol
  broken: C-C in Sc1cnc(Cc2ccccc2)cn1 371, O-H in O 496
  formed: C-O in OCc1ccccc1 340, C-H in Sc1cnccn1 455